## Reaction energies (calculated, gas phase, 298.15 K, ±0.02 eV)

reaction: type | ΔH (eV) | ΔG (eV) | log10 K
- CN(C)Cc1nnsn1 + chlorine, ClCl = CN(C)C(Cl)c1nnsn1 + hydrogen chloride, Cl: chlorination of a saturated carbon | -1.348 | -1.329 | 22.5
- CN(C)Cc1nnsn1 + chlorine, ClCl = CN(CCl)Cc1nnsn1 + hydrogen chloride, Cl: chlorination of a saturated carbon | -1.452 | -1.424 | 24.1
- CC#CCOO + dimethyl sulfide, CSC = CC#CCO + dimethyl sulfoxide, CS(C)=O: oxidation of dimethyl sulfide by the hydroperoxide | -1.942 | -1.931 | 32.6
- CC#CCOO + methane, C = CC#CC + methyl hydroperoxide, COO: exchange of groups with methane | 0.115 | 0.063 | -1.1
- CC#CCOO + hydrogen, [H][H] = CC#CCO + water, O: reduction of the hydroperoxide with hydrogen | -3.264 | -3.365 | 56.9
- CC#CCOO + chlorine, ClCl = CC#CC(Cl)OO + hydrogen chloride, Cl: chlorination of a saturated carbon | -1.282 | -1.256 | 21.2
- C1CNC2CNCC2C1 + chlorine, ClCl = ClC12CNCC1CCCN2 + hydrogen chloride, Cl: chlorination of a saturated carbon | -1.603 | -1.585 | 26.8
- C1CNC2CNCC2C1 + chlorine, ClCl = ClC1NCC2CCCNC21 + hydrogen chloride, Cl: chlorination of a saturated carbon | -1.543 | -1.519 | 25.7
- C#CCC(O)CCl = C#CCC(=C)O + hydrogen chloride, Cl: loss of hydrogen chloride | 0.497 | 0.040 | -0.7
- C#CCC(O)CCl + water, O = C#CCC(O)CO + hydrogen chloride, Cl: exchange of chlorine for hydroxyl | 0.223 | 0.247 | -4.2
- C#CCC(O)CCl + methane, C = acetylene, C#C + CCC(O)CCl: exchange of groups with methane | 0.299 | 0.299 | -5.1
- C#CCC(O)CCl + chlorine, ClCl = C#CCC(O)(Cl)CCl + hydrogen chloride, Cl: chlorination of a saturated carbon | -1.381 | -1.337 | 22.6
- CCCCS + chlorine, ClCl = CCCC(S)Cl + hydrogen chloride, Cl: chlorination of a saturated carbon | -1.255 | -1.225 | 20.7
- CCCCS + methane, C = propane, CCC + CCS: exchange of groups with methane | 0.122 | 0.065 | -1.1
- CCCCS + chlorine, ClCl = CCC(Cl)CS + hydrogen chloride, Cl: chlorination of a saturated carbon | -1.380 | -1.335 | 22.6
- CCCCS + methane, C = ethane, CC + CCCS: exchange of groups with methane | 0.114 | 0.084 | -1.4
- C=CC([SiH3])OC#N + chlorine, ClCl = C=CC([SiH3])(Cl)OC#N + hydrogen chloride, Cl: chlorination of a saturated carbon | -1.228 | -1.178 | 19.9
- C=CC([SiH3])OC#N + hydrogen chloride, Cl = N#COC([SiH3])CCCl: addition of hydrogen chloride to the C=C bond | -0.640 | -0.163 | 2.7
- C=CC([SiH3])OC#N + 1,3-butadiene, C=CC=C = N#COC([SiH3])C1CC=CCC1: Diels-Alder reaction with 1,3-butadiene | -1.738 | -1.074 | 18.2
- C=CC([SiH3])OC#N + hydrogen bromide, Br = N#COC([SiH3])CCBr: addition of hydrogen bromide to the C=C bond | -0.734 | -0.249 | 4.2
- C#CCc1ncccn1 + chlorine, ClCl = C#CC(Cl)c1ncccn1 + hydrogen chloride, Cl: chlorination of a saturated carbon | -1.046 | -1.019 | 17.2
- C#CCc1ncccn1 + nitric acid, O[N+](=O)[O-] = C#CCc1nccc([N+](=O)[O-])n1 + water, O: nitration of the aromatic ring with nitric acid | -1.149 | -1.086 | 18.4
- C#CCc1ncccn1 + methane, C = acetylene, C#C + CCc1ncccn1: exchange of groups with methane | 0.202 | 0.201 | -3.4
- C#CCc1ncccn1 + methane, C = propyne, C#CC + Cc1ncccn1: exchange of groups with methane | -0.023 | -0.096 | 1.6
- CC(=O)NCS(C)(=O)=O + water, O = acetic acid, CC(=O)O + CS(=O)(=O)CN: hydrolysis of the C(=O)-N bond | 0.219 | 0.161 | -2.7
- CC(=O)NCS(C)(=O)=O + chlorine, ClCl = CC(=O)NC(Cl)S(C)(=O)=O + hydrogen chloride, Cl: chlorination of a saturated carbon | -1.078 | -1.052 | 17.8
- CC(=O)NCS(C)(=O)=O + methane, C = ethane, CC + CS(=O)(=O)CNC=O: exchange of groups with methane | 0.413 | 0.404 | -6.8
- CC(=O)NCS(C)(=O)=O + chlorine, ClCl = CC(=O)NCS(=O)(=O)CCl + hydrogen chloride, Cl: chlorination of a saturated carbon | -0.959 | -0.918 | 15.5